# Calculated bond dissociation enthalpies (gas phase, 298.15 K, ±0.5 kcal/mol)

## C1NC2COCC12

bond: radicals formed; bond dissociation enthalpy (kcal/mol)
C-H: C1NC2COC[C]12 + [H] (hydrogen atom); 105.7
C-H: C1OCC2CN[C]12 + [H] (hydrogen atom); 99.1
C-H: [CH]1OCC2NCC12 + [H] (hydrogen atom); 94.7
C-H: [CH]1NC2COCC12 + [H] (hydrogen atom); 94.6
N-H: C1[N]C2COCC12 + [H] (hydrogen atom); 94.4
C-H: [CH]1OCC2CNC12 + [H] (hydrogen atom); 94.2

## C1NC2COCC2N1

C-H: C1N[C]2COCC2N1 + [H] (hydrogen atom); 97.0
C-H: [CH]1OCC2NCNC12 + [H] (hydrogen atom); 94.9
N-H: C1[N]C2COCC2N1 + [H] (hydrogen atom); 93.7
C-H: [CH]1NC2COCC2N1 + [H] (hydrogen atom); 93.5

## C1NC2COCC2O1

C-H: C1N[C]2COCC2O1 + [H] (hydrogen atom); 98.8
C-H: C1NC2COC[C]2O1 + [H] (hydrogen atom); 98.3
C-H: [CH]1NC2COCC2O1 + [H] (hydrogen atom); 95.5
N-H: C1[N]C2COCC2O1 + [H] (hydrogen atom); 94.3
C-H: [CH]1OCC2NCOC12 + [H] (hydrogen atom); 94.2
C-H: [CH]1OCC2OCNC12 + [H] (hydrogen atom); 94.2

## C1NC2COSC2N1

C-H: [CH]1OSC2NCNC12 + [H] (hydrogen atom); 98.1
C-H: C1N[C]2COSC2N1 + [H] (hydrogen atom); 95.6
N-H: C1[N]C2COSC2N1 + [H] (hydrogen atom); 94.0
C-H: [CH]1NC2COSC2N1 + [H] (hydrogen atom); 93.5
N-H: C1[N]C2SOCC2N1 + [H] (hydrogen atom); 93.1
C-H: C1N[C]2SOCC2N1 + [H] (hydrogen atom); 92.9